Conformers of CC[P@](C)[C@@]1(C#CC(N)=O)[C@H](Br)[C@H]1C(=O)OC, computed (isolated molecules, atoms numbered as in the SMILES, hydrogens last, from a machine-learned potential, ±0.1 kcal/mol)

conformer	shape	energy above the lowest (kcal/mol)
1	C1-C2-P3-C4 168°; C2-P3-C5-C6 42°; C7-C8-N9-H26 -176°; C11-C13-C14-O15 172°; C13-C14-O16-C17 175°	0.00
2	C1-C2-P3-C4 -76°; C2-P3-C5-C6 53°; C7-C8-N9-H26 -176°; C11-C13-C14-O15 160°; C13-C14-O16-C17 176°	0.48
3	C1-C2-P3-C4 -75°; C2-P3-C5-C6 55°; C7-C8-N9-H26 -176°; C11-C13-C14-O15 -4°; C13-C14-O16-C17 -179°	0.49
4	C1-C2-P3-C4 -76°; C2-P3-C5-C6 50°; C7-C8-N9-H26 -8°; C11-C13-C14-O15 -20°; C13-C14-O16-C17 -179°	0.51